**Reaction energies (computed, isolated molecules, 298.15 K, machine-learned potential, ±3 kJ/mol)**

{"reaction": "CN=C1CCC(c2ccccc2)CC1 + O (water) → O=C1CCC(c2ccccc2)CC1 + CN (methylamine)", "delta_h_kj_per_mol": 1.2, "delta_g_kj_per_mol": -4.3}
{"reaction": "OC1(O)CCC(c2ccccc2)CC1 → O=C1CCC(c2ccccc2)CC1 + O (water)", "delta_h_kj_per_mol": 31.4, "delta_g_kj_per_mol": -18.9}
{"reaction": "OC1CCC(c2ccccc2)CC1 → O=C1CCC(c2ccccc2)CC1 + [H][H] (hydrogen)", "delta_h_kj_per_mol": 63.0, "delta_g_kj_per_mol": 25.6}
{"reaction": "O=C1CCC(c2cccc([N+](=O)[O-])c2)CC1 + O (water) → O=C1CCC(c2ccccc2)CC1 + O[N+](=O)[O-] (nitric acid)", "delta_h_kj_per_mol": 127.8, "delta_g_kj_per_mol": 120.9}
{"reaction": "CCC(=C=O)P(C)C + COC=O (methyl formate) → COC(=O)CC(=C=O)P(C)C + C (methane)", "delta_h_kj_per_mol": -38.7, "delta_g_kj_per_mol": -28.8}
{"reaction": "CO (methanol) + CP(C)C(=C=O)CC(=O)O → COC(=O)CC(=C=O)P(C)C + O (water)", "delta_h_kj_per_mol": -21.1, "delta_g_kj_per_mol": -15.6}
{"reaction": "COC(=O)C(Cl)C(=C=O)P(C)C + Cl (hydrogen chloride) → COC(=O)CC(=C=O)P(C)C + ClCl (chlorine)", "delta_h_kj_per_mol": 105.0, "delta_g_kj_per_mol": 101.5}
{"reaction": "COC(=O)CC(=C=O)P(C)CCl + Cl (hydrogen chloride) → COC(=O)CC(=C=O)P(C)C + ClCl (chlorine)", "delta_h_kj_per_mol": 114.8, "delta_g_kj_per_mol": 110.1}